## Bond lengths and angles (computed, isolated molecules, atoms numbered as in the SMILES, hydrogens last)

### CC(=O)OC1=CC(=O)OC1=O

bond: length (Å)
C1-C2: 1.492
C2=O3: 1.193
C2-O4: 1.385
O4-C5: 1.343
C5=C6: 1.338
C6-C7: 1.476
C7=O8: 1.188
C7-O9: 1.398
O9-C10: 1.370
C10=O11: 1.188
C10-C5: 1.496

angle: value (degrees)
C1-C2-O3: 127.9
C1-C2-O4: 109.2
O3-C2-O4: 122.9
C2-O4-C5: 119.7
O4-C5-C6: 135.5
O4-C5-C10: 115.4
C6-C5-C10: 109.1
C5-C6-C7: 106.4
C6-C7-O8: 129.7
C6-C7-O9: 108.9
O8-C7-O9: 121.4
C7-O9-C10: 108.5
O9-C10-O11: 124.0
O9-C10-C5: 107.1

### N#CC1=CC(=O)OC1=O

bond: length (Å)
N1#C2: 1.157
C2-C3: 1.421
C3=C4: 1.336
C4-C5: 1.485
C5=O6: 1.187
C5-O7: 1.386
O7-C8: 1.378
C8=O9: 1.185
C8-C3: 1.498

angle: value (degrees)
N1-C2-C3: 179.8
C2-C3-C4: 129.0
C2-C3-C8: 122.7
C4-C3-C8: 108.3
C3-C4-C5: 107.6
C4-C5-O6: 129.4
C4-C5-O7: 107.9
O6-C5-O7: 122.8
C5-O7-C8: 109.2
O7-C8-O9: 123.7
O7-C8-C3: 107.1
O9-C8-C3: 129.2

### N#CCC1=CC(=O)OC1=O

bond: length (Å)
N1#C2: 1.155
C2-C3: 1.460
C3-C4: 1.491
C4=C5: 1.333
C5-C6: 1.483
C6=O7: 1.187
C6-O8: 1.394
O8-C9: 1.374
C9=O10: 1.191
C9-C4: 1.490

angle: value (degrees)
N1-C2-C3: 177.8
C2-C3-C4: 111.7
C3-C4-C5: 131.8
C3-C4-C9: 120.4
C5-C4-C9: 107.8
C4-C5-C6: 107.8
C5-C6-O7: 130.0
C5-C6-O8: 107.9
O7-C6-O8: 122.1
C6-O8-C9: 108.3
O8-C9-O10: 123.6
O8-C9-C4: 108.2
O10-C9-C4: 128.2

### NC(=O)C1=CC(=O)OC1=O

bond: length (Å)
N1-C2: 1.347
C2=O3: 1.215
C2-C4: 1.495
C4=C5: 1.334
C5-C6: 1.482
C6=O7: 1.187
C6-O8: 1.395
O8-C9: 1.370
C9=O10: 1.195
C9-C4: 1.490

angle: value (degrees)
N1-C2-O3: 125.3
N1-C2-C4: 114.6
O3-C2-C4: 120.2
C2-C4-C5: 126.0
C2-C4-C9: 126.5
C5-C4-C9: 107.5
C4-C5-C6: 108.1
C5-C6-O7: 130.4
C5-C6-O8: 107.6
O7-C6-O8: 122.0
C6-O8-C9: 108.4
O8-C9-O10: 122.5
O8-C9-C4: 108.3
O10-C9-C4: 129.1

### NCC1=CC(=O)OC1=O

bond: length (Å)
N1-C2: 1.455
C2-C3: 1.487
C3=C4: 1.335
C4-C5: 1.479
C5=O6: 1.189
C5-O7: 1.392
O7-C8: 1.378
C8=O9: 1.192
C8-C3: 1.490

angle: value (degrees)
N1-C2-C3: 110.6
C2-C3-C4: 130.8
C2-C3-C8: 121.8
C4-C3-C8: 107.4
C3-C4-C5: 108.2
C4-C5-O6: 130.2
C4-C5-O7: 107.9
O6-C5-O7: 121.9
C5-O7-C8: 108.1
O7-C8-O9: 122.9
O7-C8-C3: 108.3
O9-C8-C3: 128.8